**Computed geometry (isolated molecules, Å, at the energy minimum)**

25
C9H11N3O2
C -1.0472 -1.7619 -1.1748
C -0.3904 -0.8605 -3.8045
H 0.8037 0.0173 4.3264
C -0.5346 -0.6986 0.6730
C -0.4421 -0.5116 2.1237
H 1.8825 4.1010 4.5400
C -0.4510 -0.5405 -1.4510
H -0.7679 0.8122 4.3174
N -1.0987 -1.8277 0.1927
C 1.4119 3.1687 4.3505
N -0.1284 0.1038 -0.2928
O -0.8604 -1.3312 2.9119
H 0.9379 1.4436 -3.6865
H -1.4674 -2.5645 0.7680
H 1.0133 1.5295 -1.9179
C 0.8788 2.1139 4.1239
H 0.3272 -1.6926 -3.7850
H 1.8890 0.2497 -2.7762
N -0.2221 0.0412 -2.6877
C 0.9764 0.8594 -2.7696
C 0.2317 0.8322 3.8862
H -1.3992 -1.2711 -3.8019
H -1.4299 -2.5440 -1.8017
H -0.2537 -0.3059 -4.7297
O 0.1409 0.6375 2.4653
SMILES: C#CCOC(=O)c1nc(N(C)C)c[nH]1

17
C4H7NO4S
H 1.1113 0.1049 1.3799
H 1.5705 0.5807 -1.2773
H -2.0529 -2.6526 -0.1593
H 1.3539 2.3195 -1.6729
C 0.0652 0.3865 1.2793
H -0.3112 0.8397 2.1922
O -0.1137 2.9238 0.6956
O 0.8363 -1.5033 -0.6892
S -0.0638 1.6662 0.0140
O -1.8245 -1.0610 1.4822
C 1.4526 1.5832 -0.8783
H 2.2660 1.8538 -0.2110
C -0.2801 -1.6747 -0.2315
H -0.9270 -3.2317 -1.3642
N -1.1575 -2.6105 -0.6119
C -0.7940 -0.7966 0.9138
O -1.1308 1.2723 -0.8614
SMILES: CS(=O)(=O)CC(=O)C(N)=O